# Bonds broken and formed, calculated (gas phase, 298.15 K, bond dissociation enthalpies in kJ/mol, ±3 kJ/mol)

C=CCNC(=O)c1cccc(CO)c1 + S (hydrogen sulfide) → C=CCNS + O=Cc1cccc(CO)c1: ΔH 132.5 kJ/mol
  broken: N-C in C=CCNC(=O)c1cccc(CO)c1 403.8, S-H in S (hydrogen sulfide) 380.5
  formed: N-S in C=CCNS 271.0, C-H in O=Cc1cccc(CO)c1 380.8